Bonds broken and formed, calculated (isolated molecules, 298.15 K, bond dissociation enthalpies in kcal/mol, ±0.5 kcal/mol)

C=CCCC(=O)C(=O)O + O -> C=C(O)CCC(=O)C(=O)O + [H][H]: ΔH 12.4 kcal/mol
  broken: C-H in C=CCCC(=O)C(=O)O 108.1, O-H in O 118.6
  formed: C-O in C=C(O)CCC(=O)C(=O)O 110.2, H-H in [H][H] 104.1